Computed tautomeric equilibria (gas phase, 298.15 K, machine-learned potential, ±3 kJ/mol)

tautomer A	tautomer B	ΔH (A to B) (kJ/mol)	ΔG (A to B) (kJ/mol)	B at equilibrium (%)
Cc1ccc2nc(S(C)(=O)=O)[nH]c2c1	Cc1ccc2[nH]c(S(C)(=O)=O)nc2c1	1	1	40